## Calculated bond strengths (isolated molecules, 298.15 K, ±0.02 eV)

### COCNC(=O)CN

| bond | radicals formed | bond dissociation enthalpy (eV) |
| --- | --- | --- |
| C-O | methyl radical ([CH3]) + NCC(=O)NC[O] | 3.653 |
| C-O | methoxy radical (C[O]) + [CH2]NC(=O)CN | 3.560 |
| C-N | [CH2]OC + [NH]C(=O)CN | 4.235 |
| C-N | COC[NH] + NC[C]=O | 4.255 |
| C-C | COCN[C]=O + [CH2]N | 3.571 |
| C-N | [CH2]C(=O)NCOC + amino radical ([NH2]) | 3.649 |
| C-H | [CH2]OCNC(=O)CN + hydrogen atom ([H]) | 4.188 |
| C-H | CO[CH]NC(=O)CN + hydrogen atom ([H]) | 4.098 |
| N-H | COC[N]C(=O)CN + hydrogen atom ([H]) | 4.774 |
| C-H | COCNC(=O)[CH]N + hydrogen atom ([H]) | 3.880 |
| N-H | COCNC(=O)C[NH] + hydrogen atom ([H]) | 4.328 |

### Nc1nccc(S)n1

| bond | radicals formed | bond dissociation enthalpy (eV) |
| --- | --- | --- |
| C-N | amino radical ([NH2]) + Sc1ccn[c]n1 | 4.839 |
| C-S | Nc1n[c]ccn1 + sulfanyl radical ([SH]) | 3.694 |
| N-H | [NH]c1nccc(S)n1 + hydrogen atom ([H]) | 4.523 |
| C-H | Nc1n[c]cc(S)n1 + hydrogen atom ([H]) | 4.640 |
| C-H | Nc1nc[c]c(S)n1 + hydrogen atom ([H]) | 5.043 |
| S-H | Nc1nccc([S])n1 + hydrogen atom ([H]) | 3.848 |

### NCCC=NCC=O

| bond | radicals formed | bond dissociation enthalpy (eV) |
| --- | --- | --- |
| C-N | amino radical ([NH2]) + [CH2]CC=NCC=O | 3.770 |
| C-C | [CH2]N + [CH2]C=NCC=O | 3.144 |
| C-C | [CH2]CN + [CH]=NCC=O | 4.019 |
| C-N | [N]=CCCN + [CH2]C=O | 2.918 |
| C-C | [CH2]N=CCCN + formyl radical ([CH]=O) | 3.084 |
| N-H | [NH]CCC=NCC=O + hydrogen atom ([H]) | 4.391 |
| C-H | N[CH]CC=NCC=O + hydrogen atom ([H]) | 4.032 |
| C-H | NC[CH]C=NCC=O + hydrogen atom ([H]) | 3.899 |
| C-H | NCC[C]=NCC=O + hydrogen atom ([H]) | 4.217 |
| C-H | NCCC=N[CH]C=O + hydrogen atom ([H]) | 3.565 |
| C-H | NCCC=NC[C]=O + hydrogen atom ([H]) | 3.909 |

### CCCC(C)(C)Cl

| bond | radicals formed | bond dissociation enthalpy (eV) |
| --- | --- | --- |
| C-C | methyl radical ([CH3]) + [CH2]CC(C)(C)Cl | 3.866 |
| C-C | ethyl radical ([CH2]C) + [CH2]C(C)(C)Cl | 3.820 |
| C-C | [CH2]CC + C[C](C)Cl | 3.758 |
| C-C | CCC[C](C)Cl + methyl radical ([CH3]) | 3.784 |
| C-Cl | CCC[C](C)C + chlorine atom ([Cl]) | 3.703 |
| C-H | [CH2]CCC(C)(C)Cl + hydrogen atom ([H]) | 4.398 |
| C-H | C[CH]CC(C)(C)Cl + hydrogen atom ([H]) | 4.271 |
| C-H | CC[CH]C(C)(C)Cl + hydrogen atom ([H]) | 4.247 |
| C-H | [CH2]C(C)(Cl)CCC + hydrogen atom ([H]) | 4.406 |

### COCC(C)CC#N

| bond | radicals formed | bond dissociation enthalpy (eV) |
| --- | --- | --- |
| C-O | methyl radical ([CH3]) + CC(C[O])CC#N | 3.668 |
| C-O | methoxy radical (C[O]) + [CH2]C(C)CC#N | 3.791 |
| C-C | [CH2]OC + C[CH]CC#N | 3.817 |
| C-C | COC[CH]CC#N + methyl radical ([CH3]) | 3.987 |
| C-C | C[CH]COC + [CH2]C#N | 3.668 |
| C-C | [CH2]C(C)COC + [C]#N | 5.324 |
| C-H | [CH2]OCC(C)CC#N + hydrogen atom ([H]) | 4.202 |
| C-H | CO[CH]C(C)CC#N + hydrogen atom ([H]) | 4.151 |
| C-H | COC[C](C)CC#N + hydrogen atom ([H]) | 4.310 |
| C-H | [CH2]C(CC#N)COC + hydrogen atom ([H]) | 4.440 |
| C-H | COCC(C)[CH]C#N + hydrogen atom ([H]) | 4.073 |

### O=CCNCO

| bond | radicals formed | bond dissociation enthalpy (eV) |
| --- | --- | --- |
| C-C | formyl radical ([CH]=O) + [CH2]NCO | 3.338 |
| C-N | [CH2]C=O + [NH]CO | 3.383 |
| C-N | [NH]CC=O + [CH2]O | 3.741 |
| C-O | [CH2]NCC=O + hydroxyl radical ([OH]) | 4.022 |
| C-H | O=[C]CNCO + hydrogen atom ([H]) | 3.890 |
| C-H | O=C[CH]NCO + hydrogen atom ([H]) | 3.328 |
| N-H | O=CC[N]CO + hydrogen atom ([H]) | 4.292 |
| C-H | O=CCN[CH]O + hydrogen atom ([H]) | 4.127 |
| O-H | [O]CNCC=O + hydrogen atom ([H]) | 4.620 |